**Computed conformers (gas phase, atoms numbered as in the SMILES, hydrogens last, ±0.1 kcal/mol)**

O=C(Cc1ccccc1)[C@H](O)[SiH3]:

conformer	shape	energy above the lowest (kcal/mol)
1	O1-C2-C3-C4 82°; C2-C3-C4-C5 -52°; O1-C2-C10-O11 3°; C2-C10-O11-H21 0°; hydrogen bond O11-H···O1 1.98 Å	0.00
2	O1-C2-C3-C4 79°; C2-C3-C4-C5 -53°; O1-C2-C10-O11 4°; C2-C10-O11-H21 -1°; hydrogen bond O11-H···O1 1.98 Å	0.02
3	O1-C2-C3-C4 -128°; C2-C3-C4-C5 65°; O1-C2-C10-O11 6°; C2-C10-O11-H21 -4°; hydrogen bond O11-H···O1 1.98 Å	0.12

c1cc(SC[C@H]2CO[C@H]3O[C@@H]4CCCC[C@H]4[C@@H]23)c2ccnnc2c1:

conformer	shape	energy above the lowest (kcal/mol)
1	C2-C3-S4-C5 -108°; C3-S4-C5-C6 68°; S4-C5-C6-C7 64°; O10 on C11 equatorial; C17 on C16 equatorial	0.00
2	C2-C3-S4-C5 -105°; C3-S4-C5-C6 89°; S4-C5-C6-C7 164°; O10 on C11 equatorial; C17 on C16 equatorial	0.34
3	C2-C3-S4-C5 -67°; C3-S4-C5-C6 -62°; S4-C5-C6-C7 -179°; O10 on C11 equatorial; C17 on C16 equatorial	0.50
4	C2-C3-S4-C5 -107°; C3-S4-C5-C6 -174°; S4-C5-C6-C7 64°; O10 on C11 equatorial; C17 on C16 equatorial	0.52
5	C2-C3-S4-C5 117°; C3-S4-C5-C6 -81°; S4-C5-C6-C7 67°; O10 on C11 equatorial; C17 on C16 equatorial	0.55